# Bond lengths and angles (calculated, gas phase, atoms numbered as in the SMILES, hydrogens last)

## Cc1cc(NC(=O)[C@H](N)NO)cc2cncc(Cl)c12

| bond | length (Å) |
| --- | --- |
| C1-C2 | 1.506 |
| C2:C3 | 1.373 |
| C3:C4 | 1.415 |
| C4-N5 | 1.400 |
| N5-C6 | 1.355 |
| C6=O7 | 1.219 |
| C6-C8 | 1.533 |
| C8-N9 | 1.446 |
| C8-N10 | 1.452 |
| N10-O11 | 1.437 |
| C4:C12 | 1.370 |
| C12:C13 | 1.414 |
| C13:C14 | 1.417 |
| C14:N15 | 1.310 |
| N15:C16 | 1.351 |
| C16:C17 | 1.374 |
| C17-Cl18 | 1.735 |
| C17:C19 | 1.423 |
| C19:C2 | 1.435 |
| C19:C13 | 1.423 |

| angle | value (degrees) |
| --- | --- |
| C1-C2-C3 | 117.3 |
| C1-C2-C19 | 124.7 |
| C3-C2-C19 | 118.0 |
| C2-C3-C4 | 123.7 |
| C3-C4-N5 | 116.3 |
| C3-C4-C12 | 119.3 |
| N5-C4-C12 | 124.4 |
| C4-N5-C6 | 127.8 |
| N5-C6-O7 | 125.9 |
| N5-C6-C8 | 113.5 |
| O7-C6-C8 | 120.6 |
| C6-C8-N9 | 112.4 |
| C6-C8-N10 | 106.3 |
| N9-C8-N10 | 113.4 |

## C=CCOc1cnsn1

| bond | length (Å) |
| --- | --- |
| C1=C2 | 1.331 |
| C2-C3 | 1.488 |
| C3-O4 | 1.439 |
| O4-C5 | 1.335 |
| C5:C6 | 1.429 |
| C6:N7 | 1.313 |
| N7:S8 | 1.634 |
| S8:N9 | 1.638 |
| N9:C5 | 1.312 |

| angle | value (degrees) |
| --- | --- |
| C1-C2-C3 | 122.9 |
| C2-C3-O4 | 107.4 |
| C3-O4-C5 | 115.0 |
| O4-C5-C6 | 121.4 |
| O4-C5-N9 | 124.2 |
| C6-C5-N9 | 114.4 |
| C5-C6-N7 | 113.1 |
| C6-N7-S8 | 107.3 |
| N7-S8-N9 | 98.9 |
| S8-N9-C5 | 106.4 |

## C/C=C\N(C)CCOC

| bond | length (Å) |
| --- | --- |
| C1-C2 | 1.499 |
| C2=C3 | 1.342 |
| C3-N4 | 1.396 |
| N4-C5 | 1.456 |
| N4-C6 | 1.458 |
| C6-C7 | 1.514 |
| C7-O8 | 1.411 |
| O8-C9 | 1.408 |

| angle | value (degrees) |
| --- | --- |
| C1-C2-C3 | 126.3 |
| C2-C3-N4 | 127.6 |
| C3-N4-C5 | 113.9 |
| C3-N4-C6 | 118.2 |
| C5-N4-C6 | 114.6 |
| N4-C6-C7 | 115.1 |
| C6-C7-O8 | 109.4 |
| C7-O8-C9 | 111.4 |

## O=C(Nc1nsc(C(F)(F)F)n1)[C@H]1CCCCc2ccccc21

| bond | length (Å) |
| --- | --- |
| O1=C2 | 1.210 |
| C2-N3 | 1.397 |
| N3-C4 | 1.378 |
| C4:N5 | 1.320 |
| N5:S6 | 1.638 |
| S6:C7 | 1.700 |
| C7-C8 | 1.502 |
| C8-F9 | 1.336 |
| C8-F10 | 1.330 |
| C8-F11 | 1.328 |
| C7:N12 | 1.303 |
| C2-C13 | 1.512 |
| C13-C14 | 1.533 |
| C14-C15 | 1.526 |
| C15-C16 | 1.526 |
| C16-C17 | 1.535 |
| C17-C18 | 1.504 |
| C18:C19 | 1.393 |
| C19:C20 | 1.391 |
| C20:C21 | 1.387 |
| C21:C22 | 1.392 |
| C22:C23 | 1.393 |
| N12:C4 | 1.364 |
| C23-C13 | 1.516 |
| C23:C18 | 1.402 |

| angle | value (degrees) |
| --- | --- |
| O1-C2-N3 | 117.7 |
| O1-C2-C13 | 124.0 |
| N3-C2-C13 | 118.2 |
| C2-N3-C4 | 131.0 |
| N3-C4-N5 | 118.6 |
| N3-C4-N12 | 122.2 |
| N5-C4-N12 | 119.2 |
| C4-N5-S6 | 107.9 |
| N5-S6-C7 | 92.1 |
| S6-C7-C8 | 124.6 |
| S6-C7-N12 | 113.3 |
| C8-C7-N12 | 122.1 |
| C7-C8-F9 | 109.9 |
| C7-C8-F10 | 111.3 |

## COC(=O)/C=C/[C@H]1C[C@H]1CO

| bond | length (Å) |
| --- | --- |
| C1-O2 | 1.431 |
| O2-C3 | 1.345 |
| C3=O4 | 1.207 |
| C3-C5 | 1.475 |
| C5=C6 | 1.338 |
| C6-C7 | 1.465 |
| C7-C8 | 1.514 |
| C8-C9 | 1.493 |
| C9-C10 | 1.502 |
| C10-O11 | 1.417 |
| C9-C7 | 1.521 |

| angle | value (degrees) |
| --- | --- |
| C1-O2-C3 | 114.3 |
| O2-C3-O4 | 123.4 |
| O2-C3-C5 | 110.9 |
| O4-C3-C5 | 125.8 |
| C3-C5-C6 | 120.0 |
| C5-C6-C7 | 124.4 |
| C6-C7-C8 | 119.3 |
| C6-C7-C9 | 120.5 |
| C8-C7-C9 | 58.9 |
| C7-C8-C9 | 60.7 |
| C8-C9-C10 | 120.3 |
| C8-C9-C7 | 60.3 |
| C10-C9-C7 | 120.2 |
| C9-C10-O11 | 112.5 |

## O=C=C(CCC(=O)O)c1ccco1

| bond | length (Å) |
| --- | --- |
| O1=C2 | 1.158 |
| C2=C3 | 1.324 |
| C3-C4 | 1.509 |
| C4-C5 | 1.523 |
| C5-C6 | 1.504 |
| C6=O7 | 1.204 |
| C6-O8 | 1.346 |
| C3-C9 | 1.448 |
| C9:C10 | 1.362 |
| C10:C11 | 1.435 |
| C11:C12 | 1.352 |
| C12:O13 | 1.367 |
| O13:C9 | 1.360 |

| angle | value (degrees) |
| --- | --- |
| O1-C2-C3 | 179.3 |
| C2-C3-C4 | 120.2 |
| C2-C3-C9 | 119.7 |
| C4-C3-C9 | 119.9 |
| C3-C4-C5 | 112.3 |
| C4-C5-C6 | 111.4 |
| C5-C6-O7 | 125.4 |
| C5-C6-O8 | 111.8 |
| O7-C6-O8 | 122.7 |
| C3-C9-C10 | 132.2 |
| C3-C9-O13 | 117.5 |
| C10-C9-O13 | 110.3 |
| C9-C10-C11 | 106.0 |
| C10-C11-C12 | 106.4 |